# Reaction enthalpies from bond strengths (calculated, isolated molecules, 298.15 K, bond dissociation enthalpies in kJ/mol, ±2 kJ/mol)

C=CC=CC(=O)OCc1ccc(Cl)cc1 + S -> C=CC=CS + O=COCc1ccc(Cl)cc1: ΔH 48.1 kJ/mol
  broken: C-C in C=CC=CC(=O)OCc1ccc(Cl)cc1 448.3, S-H in S 380.5
  formed: C-S in C=CC=CS 366.6, C-H in O=COCc1ccc(Cl)cc1 414.1

CCOc1ccnc(C(C)(C)C)n1 + N -> CC(C)(C)c1nccc(N)n1 + CCO: ΔH 6.3 kJ/mol
  broken: C-O in CCOc1ccnc(C(C)(C)C)n1 442.2, N-H in N 448.6
  formed: C-N in CC(C)(C)c1nccc(N)n1 446.0, O-H in CCO 438.5

CC1C(Br)CC1C(N)=O + N -> NBr + CC1CCC1C(N)=O: ΔH 117.8 kJ/mol
  broken: Br-C in CC1C(Br)CC1C(N)=O 309.4, N-H in N 448.6
  formed: Br-N in NBr 217.8, C-H in CC1CCC1C(N)=O 422.4

CC(CS)CC#N + OO -> CO + N#CCC(O)CS: ΔH -205.2 kJ/mol
  broken: C-C in CC(CS)CC#N 374.5, O-O in OO 209.5
  formed: C-O in CO 384.1, C-O in N#CCC(O)CS 405.1